**Tautomers, computed (gas phase, 298.15 K, machine-learned potential, ±3 kJ/mol)**

tautomer A                            tautomer B                            ΔH (A to B) (kJ/mol)  ΔG (A to B) (kJ/mol)
CP(C)C=C(O)OC(=O)C[SiH3]              CP(C)CC(=O)OC(=O)C[SiH3]              -62.1                 -60.5
CP(C)CC(=O)OC(O)=C[SiH3]              CP(C)CC(=O)OC(=O)C[SiH3]              -63.8                 -62.4
CP(C)C=C(O)OC(O)=C[SiH3]              CP(C)CC(=O)OC(=O)C[SiH3]              -155.5                -154.3
CS(=O)(=O)C=C(O)OC(O)=CCCl            CS(=O)(=O)CC(=O)OC(=O)CCCl            -135.4                -135.9
CS(=O)(=O)C=C(O)OC(=O)CCCl            CS(=O)(=O)CC(=O)OC(=O)CCCl            -46.4                 -48.8
CS(=O)(=O)CC(=O)OC(O)=CCCl            CS(=O)(=O)CC(=O)OC(=O)CCCl            -74.1                 -74.6
CS(=O)(=O)C=C(O)OC(=O)CCF             CS(=O)(=O)CC(=O)OC(=O)CCF             -45.2                 -44.5
CS(=O)(=O)CC(=O)OC(O)=CCF             CS(=O)(=O)CC(=O)OC(=O)CCF             -71.2                 -71.9
CS(=O)(=O)C=C(O)OC(O)=CCF             CS(=O)(=O)CC(=O)OC(=O)CCF             -131.9                -133.9
Cc1ccc(CC(=O)OC(O)=CC(C)C)cc1         Cc1ccc(CC(=O)OC(=O)CC(C)C)cc1         -77.6                 -76.7
Cc1ccc(C=C(O)OC(O)=CC(C)C)cc1         Cc1ccc(CC(=O)OC(=O)CC(C)C)cc1         -172.6                -172.0
Cc1ccc(C=C(O)OC(=O)CC(C)C)cc1         Cc1ccc(CC(=O)OC(=O)CC(C)C)cc1         -63.2                 -63.7
Cc1ccc(CC(=O)OC(O)=CC(F)F)cc1         Cc1ccc(CC(=O)OC(=O)CC(F)F)cc1         -72.1                 -71.8
Cc1ccc(C=C(O)OC(=O)CC(F)F)cc1         Cc1ccc(CC(=O)OC(=O)CC(F)F)cc1         -63.3                 -63.7
Cc1ccc(C=C(O)OC(O)=CC(F)F)cc1         Cc1ccc(CC(=O)OC(=O)CC(F)F)cc1         -163.5                -162.2
Cc1ccc(C=C(O)OC(O)=CCCl)cc1           Cc1ccc(CC(=O)OC(=O)CCCl)cc1           -167.2                -165.4
Cc1ccc(CC(=O)OC(O)=CCCl)cc1           Cc1ccc(CC(=O)OC(=O)CCCl)cc1           -71.1                 -72.6
Cc1ccc(C=C(O)OC(=O)CCCl)cc1           Cc1ccc(CC(=O)OC(=O)CCCl)cc1           -64.5                 -66.4
Cc1ccc(CC(=O)OC(O)C=S)cc1             Cc1ccc(CC(=O)OC(=O)CS)cc1             -76.7                 -78.4
Cc1ccc(CC(=O)OC(O)=CS)cc1             Cc1ccc(CC(=O)OC(=O)CS)cc1             -65.8                 -65.8
Cc1ccc(C=C(O)OC(O)=CS)cc1             Cc1ccc(CC(=O)OC(=O)CS)cc1             -163.2                -163.5
Cc1ccc(C=C(O)OC(=O)CS)cc1             Cc1ccc(CC(=O)OC(=O)CS)cc1             -63.6                 -64.3
Cc1ccc(C=C(O)OC(O)=C=[N+]([O-])O)cc1  Cc1ccc(CC(=O)OC(=O)C[N+](=O)[O-])cc1  -286.1                -288.7
Cc1ccc(CC(=O)OC(=O)C=[N+]([O-])O)cc1  Cc1ccc(CC(=O)OC(=O)C[N+](=O)[O-])cc1  -34.8                 -35.6
Cc1ccc(C=C(O)OC(=O)C[N+](=O)[O-])cc1  Cc1ccc(CC(=O)OC(=O)C[N+](=O)[O-])cc1  -60.9                 -60.6
Cc1ccc(C=C(O)OC(=O)C=[N+]([O-])O)cc1  Cc1ccc(CC(=O)OC(=O)C[N+](=O)[O-])cc1  -104.4                -106.2